# Computed enthalpies of homolysis (isolated molecules, 298.15 K, some bonds left out, machine-learned potential, ±2 kJ/mol)

## O=[N+]([O-])CO[SiH2][N+](=O)[O-]

| bond | radicals formed | enthalpy of homolysis (kJ/mol) |
| --- | --- | --- |
| O-Si | [O]C[N+](=O)[O-] + O=[N+]([O-])[SiH2] | 505.6 |
| C-O | [CH2][N+](=O)[O-] + [O][SiH2][N+](=O)[O-] | 422.7 |
| Si-H | O=[N+]([O-])CO[SiH][N+](=O)[O-] + [H] | 387.8 |
| N-Si | O=[N+]([O-])CO[SiH2] + O=[N+][O-] | 296.6 |
| C-N | O=[N+][O-] + [CH2]O[SiH2][N+](=O)[O-] | 256.1 |

## O=[N+]([O-])[SiH2]OCBr

| bond | radicals formed | enthalpy of homolysis (kJ/mol) |
| --- | --- | --- |
| O-Si | O=[N+]([O-])[SiH2] + [O]CBr | 489.1 |
| C-O | [O][SiH2][N+](=O)[O-] + [CH2]Br | 413.7 |
| C-H | O=[N+]([O-])[SiH2]O[CH]Br + [H] | 411.5 |
| Si-H | O=[N+]([O-])[SiH]OCBr + [H] | 391.1 |
| N-Si | O=[N+][O-] + [SiH2]OCBr | 292.1 |
| C-Br | [CH2]O[SiH2][N+](=O)[O-] + [Br] | 289.2 |

## O=[N+]([O-])[SiH2]OCOc1ccccc1

| bond | radicals formed | enthalpy of homolysis (kJ/mol) |
| --- | --- | --- |
| O-Si | O=[N+]([O-])[SiH2] + [O]COc1ccccc1 | 499.0 |
| C-H | O=[N+]([O-])[SiH2]OCOc1[c]cccc1 + [H] | 479.4 |
| C-H | O=[N+]([O-])[SiH2]OCOc1cc[c]cc1 + [H] | 476.3 |
| C-H | O=[N+]([O-])[SiH2]OCOc1c[c]ccc1 + [H] | 472.0 |
| C-O | [O][SiH2][N+](=O)[O-] + [CH2]Oc1ccccc1 | 433.5 |
| C-O | [O]CO[SiH2][N+](=O)[O-] + [c]1ccccc1 | 417.1 |
| C-H | O=[N+]([O-])[SiH2]O[CH]Oc1ccccc1 + [H] | 410.2 |
| Si-H | O=[N+]([O-])[SiH]OCOc1ccccc1 + [H] | 394.8 |
| C-O | [CH2]O[SiH2][N+](=O)[O-] + [O]c1ccccc1 | 300.2 |
| N-Si | O=[N+][O-] + [SiH2]OCOc1ccccc1 | 298.1 |

## O=[N+]([O-])[SiH2]OCc1ccc(F)cc1

| bond | radicals formed | enthalpy of homolysis (kJ/mol) |
| --- | --- | --- |
| C-F | O=[N+]([O-])[SiH2]OCc1cc[c]cc1 + [F] | 529.5 |
| O-Si | O=[N+]([O-])[SiH2] + [O]Cc1ccc(F)cc1 | 504.7 |
| C-H | O=[N+]([O-])[SiH2]OCc1c[c]c(F)cc1 + [H] | 483.8 |
| C-H | O=[N+]([O-])[SiH2]OCc1[c]cc(F)cc1 + [H] | 477.7 |
| C-C | [CH2]O[SiH2][N+](=O)[O-] + Fc1cc[c]cc1 | 433.9 |
| Si-H | O=[N+]([O-])[SiH]OCc1ccc(F)cc1 + [H] | 396.7 |
| C-O | [O][SiH2][N+](=O)[O-] + [CH2]c1ccc(F)cc1 | 371.7 |
| C-H | O=[N+]([O-])[SiH2]O[CH]c1ccc(F)cc1 + [H] | 365.2 |
| N-Si | O=[N+][O-] + Fc1ccc(CO[SiH2])cc1 | 303.1 |